Geometry and vibrations (calculated, gas phase, Å, at the energy minimum):

NN[C@H]1O[C@H](NO)[C@H]2[C@@H](CC[C@@H]2C(N)=O)[C@@H]1N, C9H19N5O3:

36
NN[C@H]1O[C@H](NO)[C@H]2[C@@H](CC[C@@H]2C(N)=O)[C@@H]1N C9H19N5O3
O -1.571 -0.965 -3.318
H -1.762 0.031 1.644
C -0.790 0.537 1.644
H 1.035 -2.089 4.642
H 1.258 -0.012 2.060
H -0.870 1.278 3.528
H 0.462 1.562 0.273
H -1.338 -0.650 -0.761
H 0.752 1.029 -2.178
N 1.111 -1.926 3.648
H -1.466 2.969 -0.122
C -0.502 1.038 0.244
H 0.592 -2.064 -0.888
O 0.338 -1.554 1.021
H 3.132 -1.600 0.798
C -0.541 -0.323 -3.247
H -2.208 1.437 -2.456
N 0.010 -1.098 3.263
C -1.540 1.929 -0.431
H 0.242 -0.955 -5.014
C -0.248 0.597 -2.080
C 0.282 -0.499 1.996
N 1.991 -0.591 -0.325
C -0.380 -0.121 -0.737
H 1.207 0.225 -4.205
C 0.647 -1.148 -0.296
H -0.003 2.196 2.512
H -0.932 2.648 -2.425
C -1.292 1.737 -1.950
H 2.194 -0.292 -1.272
H -0.838 -1.650 3.169
N -0.852 1.646 2.584
N 0.437 -0.414 -4.191
O 2.916 -1.670 -0.135
H 1.064 -2.819 3.170
H -2.539 1.582 -0.164

Harmonic vibrations (cm^-1): 22, 36, 53, 74, 97, 107, 139, 151, 165, 219, 241, 254, 260, 263, 273, 294, 328, 332, 344, 377, 414, 441, 453, 534, 549, 578, 586, 634, 645, 662, 717, 768, 797, 839, 882, 891, 908, 926, 943, 965, 984, 997, 1014, 1025, 1047, 1067, 1080, 1097, 1114, 1125, 1137, 1155, 1161, 1179, 1195, 1208, 1240, 1250, 1262, 1275, 1291, 1311, 1319, 1327, 1334, 1341, 1347, 1361, 1364, 1378, 1399, 1403, 1420, 1436, 1444, 1492, 1510, 1511, 1513, 1628, 1664, 1667, 1766, 2991, 3011, 3025, 3041, 3051, 3058, 3063, 3070, 3112, 3129, 3449, 3473, 3484, 3514, 3568, 3590, 3602, 3742, 3820
Zero-point energy: 195.6 kcal/mol
Entropy at 298.15 K (vibrations below 60 cm^-1 counted as 60): 556.8 J/(mol K)
Rotational constants (GHz): 0.709, 0.339, 0.263

NN[C@H]1OC[C@H]2NC[C@@H](Cl)C[C@@]23CCCO[C@H]13, C11H20ClN3O2:

37
NN[C@H]1OC[C@H]2NC[C@@H](Cl)C[C@@]23CCCO[C@H]13 C11H20ClN3O2
H -3.913 1.451 -1.396
H 2.505 1.081 -1.098
C -2.001 0.346 -0.337
H -0.208 2.497 -2.089
H 1.606 -0.897 -3.033
C 2.219 -0.637 -2.166
C 0.699 -1.561 -0.287
C -0.936 0.157 0.725
C 0.507 0.662 -1.222
C -0.374 -0.489 2.842
H 1.648 -0.002 3.335
H 3.260 -0.658 -2.482
H 1.223 1.439 1.400
H -3.317 1.090 0.987
H -0.690 0.476 3.258
N 1.847 0.722 -1.780
H -0.889 1.147 1.206
H -0.567 -1.261 3.583
N -4.312 0.829 -0.702
O -1.680 1.597 -1.007
H -0.131 -1.893 -0.920
C 0.446 -0.099 0.108
C 1.113 -0.434 2.487
H 0.721 -2.237 0.564
C 1.983 -1.731 -1.112
H 1.960 -2.696 -1.613
H 2.451 0.262 0.951
O -1.216 -0.788 1.728
H -0.053 0.059 -1.946
H -2.010 -0.454 -1.083
N -3.305 0.427 0.223
Cl 3.434 -1.866 -0.038
C 1.403 0.375 1.214
H 1.495 -1.446 2.359
H 0.022 2.593 -0.335
H -4.644 -0.003 -1.170
C -0.296 1.942 -1.157

Harmonic vibrations (cm^-1): 66, 81, 108, 130, 157, 165, 170, 207, 232, 265, 316, 328, 346, 354, 368, 387, 405, 441, 482, 496, 509, 546, 555, 595, 610, 628, 648, 745, 771, 783, 824, 862, 881, 888, 899, 909, 923, 951, 961, 976, 1016, 1034, 1044, 1063, 1086, 1123, 1132, 1141, 1153, 1156, 1165, 1181, 1200, 1218, 1226, 1229, 1246, 1266, 1277, 1283, 1304, 1311, 1321, 1325, 1326, 1360, 1366, 1373, 1376, 1380, 1387, 1395, 1405, 1422, 1442, 1464, 1476, 1483, 1498, 1505, 1506, 1517, 1528, 1534, 1676, 2936, 2986, 2995, 3013, 3022, 3024, 3027, 3031, 3053, 3097, 3098, 3108, 3116, 3117, 3122, 3129, 3468, 3511, 3533, 3576
Zero-point energy: 204.2 kcal/mol
Entropy at 298.15 K (vibrations below 60 cm^-1 counted as 60): 502.5 J/(mol K)
Rotational constants (GHz): 0.719, 0.323, 0.263